Geometry and vibrations (calculated, gas phase, Å, at the energy minimum):

CC[C@@H](C(=O)OC)c1nnc(C(=O)Oc2nnsn2)s1, C9H9N5O4S2

Frequencies (harmonic, cm-1): 16, 25, 30, 41, 50, 53, 75, 94, 113, 115, 146, 154, 166, 206, 237, 256, 292, 321, 323, 331, 369, 404, 461, 498, 556, 575, 608, 651, 666, 669, 690, 720, 748, 755, 773, 796, 832, 844, 884, 886, 914, 950, 1019, 1036, 1045, 1093, 1105, 1110, 1127, 1186, 1203, 1219, 1229, 1251, 1278, 1322, 1339, 1361, 1365, 1376, 1427, 1464, 1481, 1488, 1497, 1499, 1506, 1507, 1511, 1515, 1787, 1812, 3042, 3047, 3070, 3086, 3104, 3126, 3129, 3155, 3188
Zero-point energy: 516.8 kJ/mol
Entropy at 298.15 K (vibrations below 60 cm^-1 counted as 60): 614.3 J/(mol K)
Rotational constants (GHz): 0.921, 0.104, 0.099

29
C9H9N5O4S2
N -0.017 2.776 -5.348
O 1.053 1.374 -3.802
H -0.211 -4.459 2.624
N 1.510 0.532 0.152
C -0.340 -1.888 2.100
C 0.772 1.695 -5.090
H -1.717 0.418 2.163
H -0.129 2.298 1.643
C 0.435 -0.118 0.526
C -0.238 1.915 2.656
N -0.122 2.962 -6.623
S -0.707 -0.384 -0.730
H 0.036 -4.129 4.363
O -0.936 0.300 -3.697
C -0.433 -3.786 3.448
O -1.158 -2.372 1.358
H 0.734 1.984 3.141
N 1.487 0.864 -1.165
C -0.746 0.482 2.658
N 1.288 1.032 -6.093
C 0.066 0.682 -3.166
O 0.131 -2.490 3.193
H -0.933 2.562 3.189
H -1.509 -3.708 3.570
H 1.196 -0.442 2.446
C 0.389 0.464 -1.743
S 0.757 1.798 -7.413
H -0.881 0.133 3.683
C 0.224 -0.494 1.957

CC[C@@H](C(C)(C)C)C(C)(C)c1nnc(OC)c(O)n1, C14H25N3O2

Frequencies (harmonic, cm-1): 35, 46, 56, 89, 108, 122, 141, 165, 184, 193, 208, 211, 222, 237, 251, 269, 285, 295, 298, 317, 335, 345, 354, 360, 366, 391, 395, 427, 445, 449, 465, 504, 537, 557, 579, 620, 626, 706, 749, 767, 777, 795, 818, 834, 914, 942, 947, 953, 958, 960, 974, 1007, 1029, 1041, 1045, 1047, 1076, 1111, 1124, 1129, 1153, 1177, 1185, 1216, 1225, 1230, 1248, 1263, 1276, 1308, 1327, 1333, 1367, 1380, 1391, 1394, 1400, 1406, 1412, 1417, 1428, 1435, 1458, 1481, 1490, 1492, 1494, 1494, 1498, 1501, 1507, 1508, 1513, 1515, 1517, 1524, 1529, 1531, 1535, 1596, 1654, 3022, 3025, 3029, 3035, 3038, 3042, 3049, 3060, 3061, 3093, 3095, 3100, 3105, 3107, 3111, 3113, 3121, 3124, 3129, 3136, 3141, 3142, 3157, 3180, 3764
Zero-point energy: 1010.7 kJ/mol
Entropy at 298.15 K (vibrations below 60 cm^-1 counted as 60): 603.3 J/(mol K)
Rotational constants (GHz): 0.656, 0.227, 0.222

44
C14H25N3O2
N -1.568 -0.386 0.963
H 0.529 -1.496 -1.374
H -1.026 -0.696 -1.651
H -0.425 3.888 -0.399
H 2.130 2.458 0.487
H 2.297 -1.099 0.111
H 2.685 1.469 -2.155
H 0.733 0.363 3.045
O -3.770 -0.988 1.087
C 0.025 -0.718 -1.945
N 0.107 -2.054 1.125
O -3.077 -3.568 1.364
C -0.271 -0.807 0.973
H -0.050 3.517 1.278
H 1.386 1.825 2.313
N -0.845 -3.011 1.258
C -2.474 -1.303 1.088
H -1.104 1.680 -2.461
C 0.517 1.229 -0.325
H -0.358 1.516 2.272
H 0.963 4.645 0.381
H 1.694 2.864 -1.136
C 2.137 0.532 -2.245
C 1.272 2.571 -0.177
H -0.549 1.461 -0.245
H 2.935 0.438 0.719
H 2.687 -0.233 -1.704
H 0.372 2.621 -2.691
H 0.067 -1.003 -2.998
C 0.392 3.720 0.304
H -2.073 -5.248 0.667
H -3.556 -5.498 1.634
C 0.625 1.054 2.208
C 0.791 0.277 0.886
H -3.816 -0.029 0.981
C -0.046 1.614 -2.719
H 2.390 -0.822 1.833
C -2.100 -2.669 1.237
C -2.645 -4.922 1.532
H -2.024 -5.014 2.420
C 2.188 -0.340 0.879
H 2.142 0.254 -3.301
H 0.030 1.254 -3.746
C 0.684 0.652 -1.771

CC[C@@H](C(C)(C)c1cc(C#N)nc(C)c1OCCS)S(N)(=O)=O, C15H23N3O3S2

Frequencies (harmonic, cm-1): 33, 36, 47, 60, 64, 78, 79, 110, 118, 143, 153, 176, 178, 193, 195, 205, 214, 219, 232, 265, 279, 286, 300, 311, 323, 330, 334, 350, 364, 368, 380, 393, 414, 437, 473, 475, 492, 506, 533, 550, 570, 598, 631, 650, 674, 681, 696, 726, 729, 784, 798, 813, 845, 890, 911, 914, 937, 949, 963, 978, 998, 1016, 1028, 1034, 1058, 1066, 1069, 1091, 1099, 1104, 1128, 1164, 1186, 1192, 1209, 1228, 1240, 1254, 1270, 1278, 1282, 1314, 1335, 1335, 1348, 1381, 1393, 1400, 1401, 1410, 1418, 1426, 1432, 1458, 1464, 1493, 1494, 1499, 1505, 1506, 1513, 1519, 1520, 1524, 1539, 1590, 1593, 1622, 2285, 2711, 3037, 3042, 3044, 3048, 3049, 3054, 3068, 3085, 3094, 3098, 3108, 3113, 3122, 3122, 3125, 3146, 3155, 3166, 3168, 3235, 3518, 3630
Zero-point energy: 981.5 kJ/mol
Entropy at 298.15 K (vibrations below 60 cm^-1 counted as 60): 695.5 J/(mol K)
Rotational constants (GHz): 0.277, 0.185, 0.133

46
C15H23N3O3S2
C -1.137 -0.419 -0.450
C 0.227 3.202 2.203
O 2.007 -3.215 1.369
C -1.678 1.808 -1.291
H -1.479 3.592 -2.402
H 3.568 -0.707 2.363
H 0.449 -1.616 -2.055
C -0.733 -2.840 0.136
C -1.420 3.285 -1.362
C -0.491 -1.113 1.881
C -3.729 -0.488 -3.123
C 1.177 -1.158 -0.091
N -2.555 1.331 -2.172
C 1.416 -1.581 -1.554
H -0.619 -3.147 -0.901
H -1.559 -1.081 2.102
O -0.143 1.548 0.526
H 2.162 -1.309 3.050
H -2.259 -1.940 -1.500
C -2.756 0.013 -2.182
O 3.689 -1.801 0.216
H 1.401 -0.096 0.019
S 1.445 2.297 3.189
H -0.276 3.866 2.905
H -0.442 3.539 -0.960
H 3.306 -0.564 -1.841
C -0.800 2.319 1.542
C -2.066 -0.886 -1.381
H -0.136 -3.507 0.749
H 1.870 1.491 2.209
S 2.452 -1.932 0.921
H -1.259 1.642 2.265
H -0.037 -0.181 2.198
H 0.729 3.816 1.457
C 2.326 -0.621 -2.307
N -4.504 -0.930 -3.861
N 2.589 -0.920 2.220
H 1.889 0.379 -2.322
C -0.292 -1.393 0.383
H -1.779 -2.959 0.417
H -0.065 -1.931 2.462
H 2.454 -0.946 -3.338
H -2.179 3.843 -0.814
H -1.581 2.933 1.093
C -1.002 0.975 -0.380
H 1.818 -2.595 -1.591

CC[C@@H](C(C)=O)[C@H](c1ccncn1)[C@@H]1CCCNC1, C15H23N3O

Frequencies (harmonic, cm-1): 32, 44, 53, 62, 71, 79, 113, 127, 136, 156, 191, 214, 227, 236, 241, 281, 300, 307, 345, 372, 409, 440, 455, 472, 525, 554, 584, 612, 634, 685, 699, 764, 773, 804, 814, 846, 852, 861, 873, 890, 910, 943, 962, 972, 981, 1004, 1008, 1017, 1020, 1025, 1035, 1077, 1097, 1102, 1109, 1132, 1142, 1156, 1169, 1184, 1191, 1198, 1220, 1238, 1255, 1269, 1281, 1293, 1312, 1316, 1335, 1341, 1350, 1373, 1382, 1384, 1390, 1393, 1396, 1409, 1417, 1426, 1430, 1473, 1480, 1484, 1488, 1490, 1500, 1502, 1504, 1506, 1508, 1516, 1598, 1630, 1764, 2999, 3015, 3016, 3025, 3037, 3040, 3043, 3046, 3055, 3061, 3072, 3073, 3075, 3089, 3095, 3112, 3116, 3124, 3161, 3177, 3185, 3210, 3495
Zero-point energy: 966.2 kJ/mol
Entropy at 298.15 K (vibrations below 60 cm^-1 counted as 60): 586.7 J/(mol K)
Rotational constants (GHz): 0.437, 0.341, 0.236

42
C15H23N3O
C -0.463 -2.181 -3.235
H -3.694 -0.700 2.165
H -0.515 -2.209 -4.316
N 2.924 0.090 1.659
H -4.743 -0.987 0.747
H 1.565 1.486 -1.744
C -1.507 1.326 1.733
C -3.727 -1.026 1.126
H -2.277 1.147 2.487
H 0.956 -0.432 2.061
C -0.341 -3.299 -1.285
H -0.991 2.914 0.339
H -1.150 -0.770 1.433
C -1.806 2.632 1.007
H 2.832 0.961 2.169
N -0.388 -3.362 -2.612
H -0.765 1.031 -0.981
C -0.479 -0.979 -2.550
C -0.418 0.229 -0.325
H 1.708 -1.331 0.760
H 4.037 -0.696 0.104
C 0.997 0.616 0.154
H 4.805 0.633 0.958
C 3.855 0.285 0.553
H -2.711 2.555 0.406
H -1.940 3.441 1.722
N -0.355 -2.204 -0.523
C 1.607 -0.333 1.191
H -0.556 -0.036 -3.070
C -1.428 0.089 0.819
C -2.817 -0.190 0.266
H -3.364 -2.055 1.100
H 3.255 2.244 -0.094
H -0.288 -4.245 -0.761
C 3.337 1.239 -0.519
C 1.970 0.780 -1.014
H 2.083 -0.179 -1.528
O -3.174 0.241 -0.811
H -0.569 1.414 2.283
H 0.904 1.597 0.635
C -0.415 -1.028 -1.160
H 4.045 1.296 -1.348

CC[C@@H](C(C)=O)S(=O)(=O)C[C@](C)(C=O)C1CCNCC1, C14H25NO4S

Frequencies (harmonic, cm-1): 22, 29, 37, 55, 68, 75, 88, 105, 124, 141, 166, 174, 181, 191, 216, 228, 240, 248, 255, 275, 288, 296, 315, 336, 361, 374, 407, 421, 433, 462, 479, 514, 528, 564, 596, 610, 648, 732, 757, 784, 814, 827, 829, 861, 872, 879, 901, 933, 939, 950, 951, 980, 1002, 1013, 1043, 1063, 1067, 1075, 1098, 1118, 1120, 1140, 1145, 1154, 1181, 1182, 1186, 1202, 1218, 1243, 1251, 1275, 1293, 1295, 1304, 1327, 1339, 1351, 1356, 1357, 1365, 1386, 1389, 1398, 1404, 1416, 1420, 1425, 1432, 1438, 1473, 1476, 1485, 1487, 1491, 1491, 1502, 1506, 1509, 1513, 1515, 1518, 1769, 1771, 2935, 2939, 2953, 3008, 3038, 3040, 3040, 3044, 3052, 3053, 3070, 3085, 3086, 3088, 3093, 3098, 3103, 3114, 3127, 3128, 3130, 3136, 3159, 3167, 3540
Zero-point energy: 1015.4 kJ/mol
Entropy at 298.15 K (vibrations below 60 cm^-1 counted as 60): 649.6 J/(mol K)
Rotational constants (GHz): 0.549, 0.179, 0.171

45
C14H25NO4S
H -1.043 1.973 -2.491
O 0.590 0.865 2.702
H -3.719 0.672 -0.167
C 0.374 0.181 0.176
C 1.568 -2.031 2.295
H 0.967 0.367 -0.716
O -1.935 -0.700 1.622
C -3.203 0.995 -1.073
H -0.306 2.760 1.177
O 2.854 -1.718 -0.272
H 5.227 -1.004 1.544
H -1.930 -0.736 -3.548
H 4.637 0.526 0.906
H 1.835 -3.967 3.215
H -0.094 0.484 -2.491
H 5.201 -0.746 -0.221
C 4.687 -0.546 0.714
H 3.201 -3.461 2.228
H 0.173 -0.886 0.261
H -1.711 2.978 0.139
H 1.071 -2.433 1.413
H -1.484 0.673 -4.520
C -1.754 0.496 -1.082
N -3.280 0.911 -3.499
H -1.790 -0.599 -1.030
H 2.941 -2.736 3.819
H 3.016 -0.474 2.722
H -3.813 0.635 -4.312
H -4.007 -0.631 -2.221
H -4.973 0.850 -2.292
C 3.295 -1.096 0.668
C -0.953 0.950 0.173
H -0.103 2.804 -0.569
S 1.420 0.635 1.550
O 2.329 1.665 1.123
H -2.205 1.253 2.018
C -1.757 0.469 1.384
C 2.407 -0.828 1.885
H 0.799 -1.704 2.993
C -0.756 2.462 0.232
H -3.225 2.085 -1.108
C -1.105 0.886 -2.410
C -3.953 0.467 -2.287
C 2.440 -3.110 2.926
C -1.933 0.365 -3.577

CC[C@@H](C(C)=O)c1c(N)ccc2c1CCS2, C13H17NOS

Frequencies (harmonic, cm-1): 38, 57, 62, 86, 129, 132, 138, 152, 175, 193, 237, 273, 291, 324, 331, 344, 394, 401, 418, 451, 482, 513, 560, 590, 605, 624, 682, 684, 708, 718, 766, 798, 827, 834, 871, 914, 930, 949, 966, 981, 1004, 1015, 1040, 1075, 1112, 1119, 1144, 1156, 1173, 1196, 1211, 1223, 1250, 1280, 1303, 1313, 1327, 1333, 1346, 1350, 1390, 1401, 1416, 1466, 1472, 1476, 1485, 1490, 1495, 1506, 1507, 1513, 1623, 1635, 1688, 1758, 3014, 3030, 3040, 3052, 3059, 3062, 3093, 3096, 3112, 3120, 3131, 3134, 3162, 3170, 3198, 3535, 3650
Zero-point energy: 727.2 kJ/mol
Entropy at 298.15 K (vibrations below 60 cm^-1 counted as 60): 532.3 J/(mol K)
Rotational constants (GHz): 0.737, 0.349, 0.317

33
C13H17NOS
C -0.054 0.879 0.945
S 1.030 -1.403 -3.555
H 2.616 1.857 1.523
H -1.111 -2.618 2.362
N -1.082 -1.683 1.990
H 0.387 1.644 0.303
C -0.084 -0.411 0.140
H 2.608 0.228 0.860
C 2.385 0.815 1.751
H -3.277 2.094 0.513
H -0.707 -1.030 2.661
H -0.209 0.634 -3.795
C -0.529 -2.787 -0.070
H 1.527 0.893 -4.062
C 0.365 -0.422 -1.184
C 0.792 0.394 -3.436
C -0.544 -1.621 0.704
H -1.841 2.519 -0.412
H -0.891 -3.707 0.372
H -2.458 0.866 -0.449
H -1.929 0.628 1.995
C -2.302 1.735 0.191
H 0.415 1.685 -1.746
O 0.553 0.461 3.228
H 1.986 0.881 -1.701
H -0.074 -3.705 -1.954
C 0.930 0.748 -1.956
H 2.994 0.483 2.586
C 0.374 -1.600 -1.931
C 0.925 0.700 2.097
C -1.431 1.379 1.388
C -0.075 -2.790 -1.378
H -1.289 2.255 2.023